## Electron affinities of radicals, computed (gas phase, 298.15 K, machine-learned potential, ±2 kJ/mol)

| radical | anion | electron affinity (kJ/mol) |
| --- | --- | --- |
| CCc1coc(C[NH])n1 | CCc1coc(C[NH-])n1 | 103 |
| COCCOC(=O)[CH]Br | COCCOC(=O)[CH-]Br | 208 |
| [CH2]S(=O)(=O)c1cccc(C(F)(F)F)c1N(C)C | [CH2-]S(=O)(=O)c1cccc(C(F)(F)F)c1N(C)C | 250 |